## Isomers, computed (isolated molecules, 298.15 K)

### C8H16NOP (±0.5 kcal/mol)

| isomer | ΔH relative to the lowest isomer listed (kcal/mol) |
| --- | --- |
| CC(=O)[C@@]1(P(C)C)CCNC1 | 0.0 |
| CC(C)CC(=O)/N=C/P(C)C | 0.6 |
| C/N=C(\CC(C)=O)CP(C)C | 4.5 |
| CN(C)[C@@H](C=O)/C=C\P(C)C | 27.5 |
| C=C[C@@H](N)OC/C=C/P(C)C | 31.0 |

### C10H11NO2 (±0.2 kcal/mol)

| isomer | ΔH relative to the lowest isomer listed (kcal/mol) |
| --- | --- |
| CC(=O)Nc1cccc(/C=C\O)c1 | 0.0 |
| CC(=O)Nc1cccc(/C=C/O)c1 | 1.3 |

### C9H14O3S (±0.6 kcal/mol)

| isomer | ΔH relative to the lowest isomer listed (kcal/mol) |
| --- | --- |
| COC(=O)[C@@H]1CCC(=O)[C@@H](SC)C1 | 0.0 |
| CC(=O)OCSC(=O)CC1CCC1 | 16.3 |
| CSCC(=O)OC(=O)CC1CCC1 | 16.8 |
| CC(=O)C[C@@H]1CC[C@H]([S@@](C)=O)C1=O | 19.7 |
| C=CC[C@@H]1CC[C@H](S(C)(=O)=O)C1=O | 24.6 |
| CC(=O)OCOC(=S)CC1CCC1 | 27.1 |
| CC(=O)OCC(=S)OCC1CCC1 | 28.9 |
| OCCCOCOCc1cccs1 | 36.0 |
| COCCOCOCc1cccs1 | 45.2 |
| CS(=O)(=O)CC(=O)/C=C/CC1CC1 | 47.3 |
| CC#CC[C@@H](C)OC(=O)C[S@](C)=O | 51.8 |
| CC#CCC(=O)O[C@@H](C)C[S@](C)=O | 53.4 |

### C10H14O2 (±0.2 kcal/mol)

| isomer | ΔH relative to the lowest isomer listed (kcal/mol) |
| --- | --- |
| CC(=O)O/C(=C\C1CC1)C1CC1 | 0.0 |
| CC(=O)O/C(=C/C1CC1)C1CC1 | 0.9 |

### C8H19NSi (±0.2 kcal/mol)

| isomer | ΔH relative to the lowest isomer listed (kcal/mol) |
| --- | --- |
| C[Si](C)(C)[C@@H]1CCC[C@H]1N | 0.0 |
| C[Si](C)(C)[C@@H]1CCC[C@@H]1N | 0.5 |

### C14H15F (±0.2 kcal/mol)

| isomer | ΔH relative to the lowest isomer listed (kcal/mol) |
| --- | --- |
| C#C[C@@H]1C[C@@H](c2ccccc2)CC[C@H]1F | 0.0 |
| C#C[C@@H]1C[C@H](c2ccccc2)CC[C@H]1F | 0.9 |
| C#C[C@@H]1C[C@H](c2ccccc2)CC[C@@H]1F | 1.0 |
| C#C[C@@H]1C[C@@H](c2ccccc2)CC[C@@H]1F | 1.1 |